Computed conformers (isolated molecules, atoms numbered as in the SMILES, hydrogens last, from a machine-learned potential, ±0.4 kJ/mol)

CSc1cccc(N(O)[P@@](C)C/C=N\O)c1:

| conformer | shape | relative energy (kJ/mol) |
| --- | --- | --- |
| 1 | C1-S2-C3-C4 0°; C6-C7-N8-O9 -2°; C7-N8-O9-H23 119°; C7-N8-P10-C11 99°; N8-P10-C12-C13 67°; hydrogen bond O9-H···O15 1.90 Å | 0.00 |
| 2 | C1-S2-C3-C4 0°; C6-C7-N8-O9 -178°; C7-N8-O9-H23 124°; C7-N8-P10-C11 99°; N8-P10-C12-C13 -73°; hydrogen bond O9-H···O15 1.90 Å | 7.16 |
| 3 | C1-S2-C3-C4 -177°; C6-C7-N8-O9 -176°; C7-N8-O9-H23 78°; C7-N8-P10-C11 162°; N8-P10-C12-C13 -73°; hydrogen bond O9-H···O15 1.85 Å | 7.25 |
| 4 | C1-S2-C3-C4 180°; C6-C7-N8-O9 -5°; C7-N8-O9-H23 -107°; C7-N8-P10-C11 175°; N8-P10-C12-C13 179° | 11.12 |
| 5 | C1-S2-C3-C4 -173°; C6-C7-N8-O9 2°; C7-N8-O9-H23 -106°; C7-N8-P10-C11 176°; N8-P10-C12-C13 75° | 11.42 |

F[C@@H]1CCC[C@H](Br)CS[C@@H]1F:

| conformer | shape | relative energy (kJ/mol) |
| --- | --- | --- |
| 1 | differs in other angles | 0.00 |
| 2 | differs in other angles | 12.28 |
| 3 | differs in other angles | 22.12 |
| 4 | differs in other angles | 29.80 |

CCOc1ccc2ncc3ccncc3c2c1:

| conformer | shape | relative energy (kJ/mol) |
| --- | --- | --- |
| 1 | C1-C2-O3-C4 -180°; C2-O3-C4-C5 180° | 0.00 |
| 2 | C1-C2-O3-C4 179°; C2-O3-C4-C5 1° | 4.26 |
| 3 | C1-C2-O3-C4 79°; C2-O3-C4-C5 -179° | 5.04 |
| 4 | C1-C2-O3-C4 -76°; C2-O3-C4-C5 -7° | 8.75 |

COC[C@@H](CNC1CCCCC1)[C@@H]1CSC[C@H]1COc1nccs1:

| conformer | shape | relative energy (kJ/mol) |
| --- | --- | --- |
| 1 | C1-O2-C3-C4 177°; O2-C3-C4-C5 168°; C3-C4-C5-N6 52°; C4-C5-N6-C7 -161°; C5-N6-C7-C8 174°; N6 on C7 equatorial | 0.00 |
| 2 | C1-O2-C3-C4 178°; O2-C3-C4-C5 151°; C3-C4-C5-N6 -64°; C4-C5-N6-C7 -68°; C5-N6-C7-C8 107°; N6 on C7 equatorial | 0.36 |
| 3 | C1-O2-C3-C4 -179°; O2-C3-C4-C5 -58°; C3-C4-C5-N6 -53°; C4-C5-N6-C7 -54°; C5-N6-C7-C8 179°; N6 on C7 axial | 14.39 |
| 4 | C1-O2-C3-C4 -180°; O2-C3-C4-C5 -71°; C3-C4-C5-N6 -61°; C4-C5-N6-C7 124°; C5-N6-C7-C8 66°; N6 on C7 axial | 15.95 |
| 5 | C1-O2-C3-C4 79°; O2-C3-C4-C5 68°; C3-C4-C5-N6 -75°; C4-C5-N6-C7 176°; C5-N6-C7-C8 -61°; N6 on C7 equatorial; hydrogen bond N6-H···O2 2.16 Å | 17.53 |

COC[C@@H](CNC1CCCCC1)[C@H]1CSC[C@@H]1COc1nccs1:

| conformer | shape | relative energy (kJ/mol) |
| --- | --- | --- |
| 1 | C1-O2-C3-C4 79°; O2-C3-C4-C5 68°; C3-C4-C5-N6 -172°; C4-C5-N6-C7 -180°; C5-N6-C7-C8 72°; N6 on C7 axial | 0.00 |
| 2 | C1-O2-C3-C4 -79°; O2-C3-C4-C5 168°; C3-C4-C5-N6 -59°; C4-C5-N6-C7 -80°; C5-N6-C7-C8 107°; N6 on C7 equatorial | 7.76 |
| 3 | C1-O2-C3-C4 178°; O2-C3-C4-C5 173°; C3-C4-C5-N6 63°; C4-C5-N6-C7 -160°; C5-N6-C7-C8 83° | 9.09 |
| 4 | C1-O2-C3-C4 -168°; O2-C3-C4-C5 -55°; C3-C4-C5-N6 -170°; C4-C5-N6-C7 -176°; C5-N6-C7-C8 81° | 19.52 |
| 5 | C1-O2-C3-C4 179°; O2-C3-C4-C5 -57°; C3-C4-C5-N6 -57°; C4-C5-N6-C7 -168°; C5-N6-C7-C8 -52° | 21.15 |

COC[C@@H](CNC1CCCCC1)[C@H]1CSC[C@H]1COc1nccs1:

| conformer | shape | relative energy (kJ/mol) |
| --- | --- | --- |
| 1 | C1-O2-C3-C4 175°; O2-C3-C4-C5 -74°; C3-C4-C5-N6 -75°; C4-C5-N6-C7 173°; C5-N6-C7-C8 -175°; N6 on C7 equatorial | 0.00 |
| 2 | C1-O2-C3-C4 -178°; O2-C3-C4-C5 157°; C3-C4-C5-N6 -79°; C4-C5-N6-C7 -174°; C5-N6-C7-C8 63°; N6 on C7 equatorial | 14.63 |
| 3 | C1-O2-C3-C4 -172°; O2-C3-C4-C5 -45°; C3-C4-C5-N6 -49°; C4-C5-N6-C7 -171°; C5-N6-C7-C8 79°; N6 on C7 axial | 15.30 |
| 4 | C1-O2-C3-C4 179°; O2-C3-C4-C5 172°; C3-C4-C5-N6 41°; C4-C5-N6-C7 159°; C5-N6-C7-C8 -178°; N6 on C7 equatorial | 15.35 |
| 5 | C1-O2-C3-C4 82°; O2-C3-C4-C5 68°; C3-C4-C5-N6 -151°; C4-C5-N6-C7 -177°; C5-N6-C7-C8 175°; N6 on C7 axial | 17.60 |